Conformers, computed (gas phase, atoms numbered as in the SMILES, hydrogens last, ±0.004 eV)

CS[SiH2]OCB(O)O:

| conformer | shape | energy above the lowest (eV) |
| --- | --- | --- |
| 1 | C1-S2-Si3-O4 64°; S2-Si3-O4-C5 62°; Si3-O4-C5-B6 -178°; O4-C5-B6-O7 0°; C5-B6-O7-H16 -1°; hydrogen bond O7-H···O4 2.15 Å | 0.000 |
| 2 | C1-S2-Si3-O4 63°; S2-Si3-O4-C5 60°; Si3-O4-C5-B6 -174°; O4-C5-B6-O7 1°; C5-B6-O7-H16 -1°; hydrogen bond O7-H···O4 2.15 Å | 0.000 |
| 3 | C1-S2-Si3-O4 -157°; S2-Si3-O4-C5 64°; Si3-O4-C5-B6 178°; O4-C5-B6-O7 1°; C5-B6-O7-H16 0°; hydrogen bond O7-H···O4 2.16 Å | 0.089 |
| 4 | C1-S2-Si3-O4 63°; S2-Si3-O4-C5 60°; Si3-O4-C5-B6 -171°; O4-C5-B6-O7 0°; C5-B6-O7-H16 -1°; hydrogen bond O7-H···O4 2.14 Å | 0.107 |
| 5 | C1-S2-Si3-O4 -68°; S2-Si3-O4-C5 -63°; Si3-O4-C5-B6 100°; O4-C5-B6-O7 7°; C5-B6-O7-H16 179° | 0.267 |

17
CS[SiH2]OCB(O)O conformer 1, 0.000 eV
C 1.0897 -1.8476 2.0122
S 0.2326 -0.3825 2.6774
Si 0.9129 1.0451 1.2810
O 0.4027 0.7441 -0.2458
C -0.9998 0.7261 -0.5720
B -1.1476 0.3677 -2.1037
O -0.0440 0.1373 -2.8580
O -2.3903 0.2922 -2.6457
H 2.1602 -1.6698 1.9509
H 0.6987 -2.1103 1.0337
H 0.9023 -2.6636 2.7035
H 2.3798 1.0172 1.1831
H 0.3919 2.3338 1.7722
H -1.4459 1.7015 -0.3553
H -1.5207 -0.0032 0.0549
H 0.7406 0.2409 -2.3096
H -2.3631 0.0709 -3.5788

17
CS[SiH2]OCB(O)O conformer 2, 0.000 eV
C 1.5922 -1.3836 -1.9618
S 0.5903 -0.0152 -2.6309
Si -1.1607 -0.3230 -1.4946
O -0.9143 -0.1340 0.1135
C -0.4565 1.1187 0.6570
B -0.1719 0.9145 2.1976
O -0.3553 -0.3031 2.7667
O 0.2601 1.9700 2.9342
H 1.0910 -2.3354 -2.1167
H 1.7899 -1.2341 -0.9043
H 2.5320 -1.3817 -2.5056
H -1.6314 -1.7101 -1.6236
H -2.1280 0.6617 -2.0119
H -1.2127 1.8926 0.4970
H 0.4453 1.4476 0.1321
H -0.6720 -0.9193 2.0979
H 0.4019 1.7344 3.8532

17
CS[SiH2]OCB(O)O conformer 3, 0.089 eV
C 0.3702 3.3163 1.4183
S -0.7068 1.8539 1.2665
Si 0.7941 0.3683 1.0792
O 0.1719 -0.9406 0.3290
C -0.2927 -0.8900 -1.0338
B -0.7781 -2.3366 -1.4444
O -0.7305 -3.3531 -0.5485
O -1.2400 -2.5393 -2.7051
H 0.8870 3.3229 2.3735
H 1.0888 3.3505 0.6038
H -0.2778 4.1856 1.3602
H 1.9011 0.9746 0.3065
H 1.2854 -0.1242 2.3744
H -1.1031 -0.1623 -1.1256
H 0.5140 -0.5493 -1.6897
H -0.3756 -3.0276 0.2850
H -1.5080 -3.4490 -2.8494

17
CS[SiH2]OCB(O)O conformer 4, 0.107 eV
C 2.4852 -1.2500 -0.5548
S 1.0106 -2.0611 -1.2566
Si -0.2928 -1.8261 0.3856
O -0.5995 -0.2540 0.7307
C -1.2085 0.6242 -0.2294
B -1.1366 2.1093 0.3267
O -0.5582 2.3443 1.5244
O -1.6319 3.1776 -0.3548
H 2.2953 -0.1961 -0.3741
H 2.7868 -1.7382 0.3680
H 3.2790 -1.3506 -1.2885
H -1.5217 -2.5425 -0.0019
H 0.3149 -2.3492 1.6174
H -0.6907 0.5390 -1.1914
H -2.2452 0.3157 -0.4030
H -0.2638 1.5083 1.8988
H -2.0230 2.9495 -1.1971

O=C(N[C@@H]1CCCCCO1)[C@@H]1Cc2snnc21:

| conformer | shape | energy above the lowest (eV) |
| --- | --- | --- |
| 1 | O1-C2-N3-C4 -173°; C2-N3-C4-C5 -166°; O1-C2-C11-C12 -8° | 0.000 |
| 2 | O1-C2-N3-C4 8°; C2-N3-C4-C5 -151°; O1-C2-C11-C12 -46° | 0.006 |
| 3 | O1-C2-N3-C4 -174°; C2-N3-C4-C5 -176°; O1-C2-C11-C12 -17° | 0.033 |
| 4 | O1-C2-N3-C4 5°; C2-N3-C4-C5 -82°; O1-C2-C11-C12 -60° | 0.052 |
| 5 | O1-C2-N3-C4 7°; C2-N3-C4-C5 -80°; O1-C2-C11-C12 6° | 0.080 |

C=Cc1cncc([P@@](C)COCC)c1COC(N)=O:

| conformer | shape | energy above the lowest (eV) |
| --- | --- | --- |
| 1 | C1-C2-C3-C4 42°; C6-C7-P8-C9 -21°; C7-P8-C10-O11 -54°; P8-C10-O11-C12 175°; C10-O11-C12-C13 -178° | 0.000 |
| 2 | C1-C2-C3-C4 34°; C6-C7-P8-C9 -37°; C7-P8-C10-O11 -57°; P8-C10-O11-C12 170°; C10-O11-C12-C13 -180° | 0.021 |
| 3 | C1-C2-C3-C4 -38°; C6-C7-P8-C9 -78°; C7-P8-C10-O11 -67°; P8-C10-O11-C12 175°; C10-O11-C12-C13 73° | 0.150 |
| 4 | C1-C2-C3-C4 33°; C6-C7-P8-C9 -5°; C7-P8-C10-O11 72°; P8-C10-O11-C12 -164°; C10-O11-C12-C13 82° | 0.151 |
| 5 | C1-C2-C3-C4 36°; C6-C7-P8-C9 -101°; C7-P8-C10-O11 74°; P8-C10-O11-C12 179°; C10-O11-C12-C13 178° | 0.152 |

COC(=O)[C@@H]1CCC=C1[S@@](C)=O:

| conformer | shape | energy above the lowest (eV) |
| --- | --- | --- |
| 1 | C1-O2-C3-O4 -1°; O2-C3-C5-C6 46°; C8-C9-S10-C11 -117° | 0.000 |
| 2 | C1-O2-C3-O4 -1°; O2-C3-C5-C6 39°; C8-C9-S10-C11 -116° | 0.002 |
| 3 | C1-O2-C3-O4 1°; O2-C3-C5-C6 -129°; C8-C9-S10-C11 -117° | 0.005 |
| 4 | C1-O2-C3-O4 -1°; O2-C3-C5-C6 -73°; C8-C9-S10-C11 -94° | 0.029 |